Reaction enthalpies from bond strengths, computed (gas phase, 298.15 K, bond dissociation enthalpies in kJ/mol, machine-learned potential, ±1.9 kJ/mol):

N=CCC1CO1 + ClCl (chlorine) -> Cl (hydrogen chloride) + N=CCC1OC1Cl: ΔH -127 kJ/mol
  broken: H-C in N=CCC1CO1 435, Cl-Cl in ClCl (chlorine) 242
  formed: H-Cl in Cl (hydrogen chloride) 431, C-Cl in N=CCC1OC1Cl 373